Conformers (calculated, gas phase, atoms numbered as in the SMILES, hydrogens last, ±0.4 kJ/mol)

S/C=C\Cc1ccccc1

conformer: shape | ΔE (kJ/mol)
1: H11-S1-C2-C3 -177°; C2-C3-C4-C5 -109°; C3-C4-C5-C6 60° | 0.0
2: H11-S1-C2-C3 13°; C2-C3-C4-C5 -96°; C3-C4-C5-C6 -146° | 2.0
3: H11-S1-C2-C3 18°; C2-C3-C4-C5 -71°; C3-C4-C5-C6 -30° | 2.2

S/C=C/Oc1ccccc1

1: H11-S1-C2-C3 -126°; C2-C3-O4-C5 -152°; C3-O4-C5-C6 28° | 0.0
2: H11-S1-C2-C3 117°; C2-C3-O4-C5 1°; C3-O4-C5-C6 -92° | 1.9
3: H11-S1-C2-C3 0°; C2-C3-O4-C5 142°; C3-O4-C5-C6 -24° | 5.1
4: H11-S1-C2-C3 7°; C2-C3-O4-C5 -3°; C3-O4-C5-C6 -83° | 9.2

18
S/C=C/Oc1ccccc1 conformer 1, 0.0 kJ/mol
S -0.1714 -2.0915 -4.0661
C -0.3834 -0.6392 -3.0977
C -0.4540 -0.7364 -1.7710
O -0.8456 0.3303 -1.0168
C -0.3536 0.4003 0.2657
C 0.8639 -0.1577 0.6349
C 1.2970 -0.0236 1.9521
C 0.5325 0.6683 2.8816
C -0.6776 1.2359 2.4897
C -1.1260 1.1033 1.1838
H 0.9081 -1.6846 -4.7452
H -0.5696 0.3043 -3.5907
H -0.2722 -1.6613 -1.2367
H 1.4749 -0.6710 -0.0932
H 2.2431 -0.4570 2.2432
H 0.8763 0.7706 3.9002
H -1.2780 1.7791 3.2053
H -2.0644 1.5302 0.8609

18
S/C=C/Oc1ccccc1 conformer 2, 1.9 kJ/mol
S -3.2642 2.3730 -0.1334
C -1.7226 1.5240 -0.0587
C -0.6492 2.1705 0.4051
O 0.5808 1.6396 0.6416
C 0.7437 0.2947 0.3457
C 0.5269 -0.6478 1.3395
C 0.7394 -1.9918 1.0521
C 1.1621 -2.3795 -0.2153
C 1.3761 -1.4203 -1.1995
C 1.1652 -0.0735 -0.9229
H -3.4305 2.3295 -1.4615
H -1.6978 0.4713 -0.2988
H -0.6719 3.2206 0.6563
H 0.2008 -0.3227 2.3171
H 0.5771 -2.7347 1.8200
H 1.3275 -3.4246 -0.4333
H 1.7106 -1.7179 -2.1831
H 1.3260 0.6896 -1.6708

18
S/C=C/Oc1ccccc1 conformer 3, 5.1 kJ/mol
S -1.4869 -2.6001 3.5591
C -1.3273 -1.0817 2.6989
C -1.1251 -0.9432 1.3912
O -1.1350 0.3030 0.8187
C -0.2222 0.5268 -0.1822
C 0.9597 -0.1941 -0.3022
C 1.8392 0.1150 -1.3373
C 1.5498 1.1355 -2.2322
C 0.3658 1.8558 -2.0909
C -0.5236 1.5544 -1.0709
H -1.3459 -3.3983 2.4948
H -1.4268 -0.2071 3.3260
H -1.0052 -1.7746 0.7062
H 1.2029 -0.9679 0.4113
H 2.7594 -0.4441 -1.4308
H 2.2397 1.3716 -3.0290
H 0.1311 2.6525 -2.7822
H -1.4498 2.0964 -0.9485

18
S/C=C/Oc1ccccc1 conformer 4, 9.2 kJ/mol
S -1.0864 -2.7227 -2.7130
C -0.3705 -1.6850 -1.4889
C 0.8429 -1.8479 -0.9609
O 1.4220 -1.0623 0.0005
C 0.6931 0.0368 0.4189
C 0.7295 1.2089 -0.3241
C 0.0294 2.3199 0.1317
C -0.6958 2.2541 1.3176
C -0.7200 1.0732 2.0513
C -0.0259 -0.0456 1.6015
H -0.1237 -3.6514 -2.7232
H -1.0127 -0.8700 -1.1880
H 1.5082 -2.6509 -1.2428
H 1.3002 1.2381 -1.2413
H 0.0538 3.2381 -0.4378
H -1.2365 3.1205 1.6697
H -1.2784 1.0203 2.9749
H -0.0294 -0.9740 2.1539

S/C=C\Oc1ccccc1

1: H11-S1-C2-C3 0°; C2-C3-O4-C5 151°; C3-O4-C5-C6 -28° | 0.0
2: H11-S1-C2-C3 173°; C2-C3-O4-C5 -153°; C3-O4-C5-C6 -154° | 5.0

18
S/C=C\Oc1ccccc1 conformer 1, 0.0 kJ/mol
S 4.1150 -0.8677 -0.2336
C 2.7278 -1.9031 0.0063
C 1.4920 -1.5043 0.3048
O 1.2140 -0.1822 0.5260
C -0.0547 0.2532 0.2254
C -0.8428 -0.3440 -0.7506
C -2.1104 0.1739 -1.0060
C -2.5787 1.2777 -0.3064
C -1.7697 1.8729 0.6583
C -0.5082 1.3635 0.9295
H 3.4660 0.2806 -0.0129
H 2.9275 -2.9590 -0.0874
H 0.6745 -2.1972 0.4477
H -0.4690 -1.1856 -1.3151
H -2.7267 -0.2891 -1.7634
H -3.5628 1.6731 -0.5105
H -2.1251 2.7330 1.2076
H 0.1313 1.8043 1.6803

18
S/C=C\Oc1ccccc1 conformer 2, 5.0 kJ/mol
S -1.8223 3.3674 -1.2504
C -0.9759 3.0441 0.2509
C -0.2172 1.9615 0.4120
O -0.0333 1.0894 -0.6240
C 0.2380 -0.2195 -0.3071
C 0.9420 -0.9504 -1.2582
C 1.2293 -2.2854 -1.0147
C 0.8234 -2.8903 0.1724
C 0.1151 -2.1505 1.1095
C -0.1888 -0.8116 0.8751
H -2.4934 4.4262 -0.7910
H -1.0420 3.7656 1.0486
H 0.3316 1.7594 1.3214
H 1.2514 -0.4607 -2.1698
H 1.7762 -2.8547 -1.7529
H 1.0521 -3.9291 0.3599
H -0.2170 -2.6138 2.0278
H -0.7693 -0.2476 1.5905